Enthalpies of homolysis, calculated (gas phase, 298.15 K, from a machine-learned potential, ±2 kJ/mol)

COCCl

| bond | radicals formed | enthalpy of homolysis (kJ/mol) |
| --- | --- | --- |
| C-Cl | [CH2]OC + [Cl] | 349 |
| C-O | [CH3] + [O]CCl | 352 |
| C-O | C[O] + [CH2]Cl | 362 |
| C-H | CO[CH]Cl + [H] | 403 |
| C-H | [CH2]OCCl + [H] | 411 |

CC(=O)c1csc(C=O)n1

| bond | radicals formed | enthalpy of homolysis (kJ/mol) |
| --- | --- | --- |
| C-C | [CH3] + O=[C]c1csc(C=O)n1 | 371 |
| C-H | CC(=O)c1csc([C]=O)n1 + [H] | 388 |
| C-H | [CH2]C(=O)c1csc(C=O)n1 + [H] | 400 |
| C-C | CC(=O)c1cs[c]n1 + [CH]=O | 407 |
| C-C | C[C]=O + O=Cc1n[c]cs1 | 422 |
| C-H | CC(=O)c1[c]sc(C=O)n1 + [H] | 502 |

CC(C)(C)c1ncno1

| bond | radicals formed | enthalpy of homolysis (kJ/mol) |
| --- | --- | --- |
| C-C | [CH3] + C[C](C)c1ncno1 | 320 |
| C-H | [CH2]C(C)(C)c1ncno1 + [H] | 432 |
| C-C | C[C](C)C + [c]1ncno1 | 466 |
| C-H | CC(C)(C)c1n[c]no1 + [H] | 496 |

NCc1ccc2ccc(C3CC3)nc2c1

| bond | radicals formed | enthalpy of homolysis (kJ/mol) |
| --- | --- | --- |
| C-N | [NH2] + [CH2]c1ccc2ccc(C3CC3)nc2c1 | 304 |
| C-H | N[CH]c1ccc2ccc(C3CC3)nc2c1 + [H] | 334 |
| C-C | [CH2]N + [c]1ccc2ccc(C3CC3)nc2c1 | 400 |
| C-H | NCc1ccc2ccc([C]3CC3)nc2c1 + [H] | 422 |
| N-H | [NH]Cc1ccc2ccc(C3CC3)nc2c1 + [H] | 422 |
| C-H | NCc1ccc2ccc(C3[CH]C3)nc2c1 + [H] | 455 |
| C-C | NCc1ccc2cc[c]nc2c1 + [CH]1CC1 | 460 |
| C-H | NCc1ccc2[c]cc(C3CC3)nc2c1 + [H] | 469 |
| C-H | NCc1c[c]c2ccc(C3CC3)nc2c1 + [H] | 471 |
| C-H | NCc1[c]cc2ccc(C3CC3)nc2c1 + [H] | 472 |
| C-H | NCc1ccc2c[c]c(C3CC3)nc2c1 + [H] | 472 |
| C-H | NCc1[c]c2nc(C3CC3)ccc2cc1 + [H] | 480 |

COCC=CC=O

| bond | radicals formed | enthalpy of homolysis (kJ/mol) |
| --- | --- | --- |
| C-O | C[O] + [CH2]C=CC=O | 285 |
| C-H | CO[CH]C=CC=O + [H] | 322 |
| C-O | [CH3] + [O]CC=CC=O | 354 |
| C-H | COCC=C[C]=O + [H] | 378 |
| C-H | [CH2]OCC=CC=O + [H] | 405 |
| C-C | [CH]=CCOC + [CH]=O | 411 |
| C-C | [CH2]OC + [CH]=CC=O | 414 |
| C-H | COC[C]=CC=O + [H] | 462 |
| C-H | COCC=[C]C=O + [H] | 478 |

COC1CC(=O)N(S)C1

| bond | radicals formed | enthalpy of homolysis (kJ/mol) |
| --- | --- | --- |
| N-S | COC1C[N]C(=O)C1 + [SH] | 290 |
| S-H | COC1CC(=O)N([S])C1 + [H] | 307 |
| C-O | [CH3] + [O]C1CC(=O)N(S)C1 | 348 |
| C-O | C[O] + O=C1C[CH]CN1S | 349 |
| C-H | COC1[CH]N(S)C(=O)C1 + [H] | 388 |
| C-H | [CH2]OC1CC(=O)N(S)C1 + [H] | 396 |
| C-H | CO[C]1CC(=O)N(S)C1 + [H] | 398 |
| C-H | COC1[CH]C(=O)N(S)C1 + [H] | 401 |